# Conformers of CCO[C@](O)(CO)O/N=C/[C@@H](c1nnc(C=O)s1)S(C)(=O)=O, calculated (isolated molecules, atoms numbered as in the SMILES, hydrogens last, machine-learned potential, ±0.004 eV)

conformer: shape | ΔE (eV)
1: C1-C2-O3-C4 -171°; C2-O3-C4-O5 -50°; O3-C4-O5-H28 -160°; O3-C4-C6-O7 173°; C4-C6-O7-H31 84°; hydrogen bond O5-H···O7 2.18 Å | 0.000
2: C1-C2-O3-C4 -115°; C2-O3-C4-O5 -52°; O3-C4-O5-H28 -88°; O3-C4-C6-O7 72°; C4-C6-O7-H31 -67°; hydrogen bond O5-H···O7 2.20 Å | 0.128
3: C1-C2-O3-C4 -173°; C2-O3-C4-O5 70°; O3-C4-O5-H28 55°; O3-C4-C6-O7 -39°; C4-C6-O7-H31 -48°; hydrogen bond O7-H···N9 2.10 Å | 0.236
4: C1-C2-O3-C4 -177°; C2-O3-C4-O5 -20°; O3-C4-O5-H28 73°; O3-C4-C6-O7 71°; C4-C6-O7-H31 57° | 0.250
5: C1-C2-O3-C4 -65°; C2-O3-C4-O5 -149°; O3-C4-O5-H28 40°; O3-C4-C6-O7 176°; C4-C6-O7-H31 56° | 0.278